**Computed geometry (gas phase, Å, at the energy minimum)**

30
C8H17NO3Si
H 1.0836 1.4598 3.7710
Si 0.8880 1.2517 1.3120
H 3.3161 1.6815 1.5234
H -0.3937 -0.0457 -3.0159
H -3.2563 -0.6648 0.0774
H -0.5256 0.9033 3.3005
C -0.5369 -0.5005 -2.0341
C 2.6945 1.0319 0.9055
H -0.7668 3.0620 1.0917
H -2.5165 -1.3191 -2.2823
C 0.5389 0.8067 3.0878
H 0.8334 -0.2212 3.3036
H 3.0152 0.0035 1.0785
H -1.9036 -1.8131 0.0511
C 0.3048 2.9725 0.9130
O -1.4582 0.1391 0.5450
H -2.4547 0.4219 -1.9505
C 0.1472 -1.8393 -2.0543
H 0.4922 3.2039 -0.1355
C -2.0220 -0.5454 -1.6967
O 0.3277 -4.0298 -2.1413
H -0.2885 -4.7652 -2.1601
N -0.5244 -2.9185 -2.0826
H 0.8174 3.7162 1.5248
C -2.2167 -0.7980 -0.2120
C -0.0905 0.0351 0.2266
H 1.2351 -1.8553 -2.0645
H 2.8858 1.2733 -0.1400
O 0.1539 0.3656 -1.1335
H 0.2207 -1.0122 0.3914

Structure: C[Si](C)(C)[C@H]1OCC[C@H](/C=N/O)O1

30
C8H17NO3Si
Si -1.1690 0.5310 1.6352
C -0.0573 1.3544 -2.1389
H -0.5740 -1.7572 2.3401
C -2.7224 1.5611 1.6207
H 1.1411 0.8258 2.4378
H 0.1066 2.3552 -2.5314
H 3.4008 -4.1673 -2.3591
O 0.5122 -0.5505 -0.1847
H -0.8820 0.8898 -2.6944
O -0.4365 1.5043 -0.7786
H 3.0219 -1.2782 -0.8136
H 1.4373 0.3018 -3.2891
C -0.6591 0.2477 -0.1762
C 1.1912 0.4961 -2.2441
H -2.5492 2.5020 1.0983
H -3.5392 1.0414 1.1180
H 2.0301 1.0147 -1.7779
H -2.2801 -1.6682 1.8994
C 2.1879 -1.6407 -1.4092
C -1.4700 -1.1397 2.4040
H -0.0018 1.6286 3.5204
H -1.4313 -0.2818 -0.7637
O 3.4940 -3.3516 -1.8623
C 0.9495 -0.8202 -1.5141
C 0.2308 1.4245 2.4744
H -1.7415 -1.0418 3.4561
H 0.1831 -1.4022 -2.0394
H -3.0492 1.7909 2.6359
H 0.4300 2.3735 1.9766
N 2.2462 -2.7435 -2.0400

Structure: C[Si](C)(C)[C@H]1OCC[C@@H](/C=N/O)O1

41
C14H19N5OSSi
C 4.2664 1.0886 0.0996
C 0.8551 1.1058 -2.8515
H 5.5666 -1.6687 -1.1370
H -6.2434 1.7134 4.7104
C -5.4842 1.3241 4.0472
C -0.4501 -1.0266 -2.4304
S 0.9919 -1.7516 -1.5760
N -4.5126 0.5802 4.6517
H 2.7386 -2.5326 0.9574
H -0.8610 0.4340 -3.9317
H 2.5048 -1.0484 1.8804
N -2.5069 -0.2507 1.7554
C 0.0217 -0.0044 -3.4637
C -5.5294 1.5838 2.7031
H 4.1279 -2.4452 -1.8077
H -0.9126 -1.8661 -2.9521
H 3.6341 1.6455 0.7926
N -3.5402 0.7718 -0.1568
H 4.3976 1.6930 -0.7978
C 1.8346 -0.1942 -1.1516
C -2.5770 0.0120 0.4701
C -4.5066 1.0479 1.8967
C 3.1848 -1.5688 1.2038
H 1.1509 1.8206 -3.6162
C -3.5039 0.2804 2.4991
C -1.5068 -0.5657 -0.3684
H 4.1134 -1.7559 1.7455
Si 3.5113 -0.5594 -0.3307
C 4.5725 -1.4844 -1.5473
H -6.3120 2.1788 2.2559
H 4.6838 -0.9066 -2.4652
H 0.2777 1.6363 -2.0851
N -4.4926 1.2840 0.5478
N -1.5010 -0.4246 -1.6269
H -0.7455 -1.1236 0.1805
H 5.2424 0.9581 0.5693
H 0.6097 -0.5168 -4.2242
H 1.1851 0.3455 -0.4467
C -3.5615 0.0794 3.9031
O 2.0647 0.6232 -2.2803
H -2.7883 -0.5121 4.3779

Structure: C[Si](C)(C)[C@H]1OCC[C@H](/N=C/c2nnc3ccncc3n2)S1

26
C7H16O2Si
H 1.9303 2.0105 -0.3624
H -1.3663 0.7408 -2.7723
H 1.2729 -2.1261 -0.9197
O -1.1041 -1.1859 0.5446
O 1.2155 -0.0157 1.8601
H 0.5669 2.6763 -1.2696
H -2.8540 -0.8646 1.5925
H 2.5074 -0.9742 -0.3850
H 0.0494 1.6222 1.7700
H 2.2576 -1.2718 -2.1064
C -1.1127 -0.0410 2.6240
H -0.0189 -0.0013 -3.6347
C 1.3053 1.8732 -1.2454
H -1.1083 -1.0007 -2.6704
H 1.1464 -0.9506 1.6435
H 1.9388 1.9814 -2.1270
C -0.6021 -0.0355 -2.7134
Si 0.4871 0.1963 -1.2152
H -1.7750 -2.1193 2.2315
C 1.7519 -1.1722 -1.1446
H -1.8198 0.7222 2.9439
C -1.8107 -1.1285 1.7859
C -0.0736 0.5477 1.6562
H -1.5216 0.8002 0.1062
C -0.6483 0.1540 0.3026
H -0.6138 -0.4374 3.5052

Structure: C[Si](C)(C)[C@H]1OCC[C@H]1O

26
C7H16O2Si
C 2.5349 -0.4198 0.7011
H 1.0115 2.1194 -0.6818
H -0.2776 2.4333 0.4846
H -0.3630 -1.8063 0.2816
H 2.8062 -0.3960 -0.3554
H -0.0857 -1.9964 -2.9449
O -1.7327 -0.2403 0.3359
C 0.3762 0.2079 2.7956
H 2.5942 -1.4562 1.0362
C -0.4192 -0.7445 0.0139
H -1.8867 -0.2795 -2.9438
H 1.0187 0.8571 3.3921
H 3.2866 0.1507 1.2489
H 0.4733 -0.8073 3.1823
C -2.5227 -0.3615 -0.8376
H -0.6573 0.5238 2.9382
H -3.3835 0.2940 -0.7323
H 0.6097 -0.1413 -1.8416
C 0.7351 2.0447 0.3715
C -0.2845 -0.6810 -1.5178
H 1.4090 2.6918 0.9351
C -1.5667 0.0302 -1.9499
O -0.2254 -2.0232 -1.9958
H -2.8620 -1.3945 -0.9656
H -1.4168 1.1105 -1.9407
Si 0.8283 0.2844 0.9901

Structure: C[Si](C)(C)[C@H]1OCC[C@@H]1O

44
C13H27NO2Si
H -1.0345 -0.1192 1.8143
C -3.2225 0.3952 -2.6840
H 0.0691 2.8352 3.4927
H -3.8979 1.1853 -3.0162
H -1.6276 3.2256 -2.4000
C -0.9643 -0.4457 -0.8330
H -0.4269 2.0553 -2.9372
H -3.6828 2.4653 -0.2101
H 0.4721 -1.6944 2.6519
H -2.4142 1.9809 0.9101
C 0.2443 1.5893 1.8755
H 4.3010 -3.4710 0.9566
H 0.9070 -1.4466 -3.3671
C -0.0021 0.1234 1.5435
O -0.5533 -1.1887 -2.0150
C -3.0425 1.6335 0.0897
C 0.7935 -0.9511 -2.4054
H 0.5300 -2.2702 0.1693
H -1.6042 -1.1486 -0.2820
C 0.2481 -0.1645 0.0499
H -0.2643 2.2194 1.1357
C 0.9861 -0.7984 2.2944
H -1.1477 1.7693 3.3566
H 1.3141 1.7927 1.7784
H 2.7367 -0.3964 1.0777
H 0.8153 0.6817 -0.3602
C -0.9968 2.3972 -2.0719
H -3.8290 -0.4286 -2.3048
H 2.1199 -3.2799 1.7877
C 1.7975 -1.4901 -1.3755
N -0.1465 1.8772 3.2525
H 1.4099 -0.2986 3.1647
H 0.9519 0.1205 -2.5661
H -0.2916 2.7882 -1.3369
H 2.7140 -0.8967 -1.4159
Si -2.0487 1.0155 -1.3750
C 2.0282 -1.2152 1.2487
C 2.8087 -2.4356 1.6688
H 2.0727 -2.5193 -1.5978
H 3.2931 -2.2540 2.6333
H -2.6692 0.0264 -3.5472
H -3.6899 0.8431 0.4744
C 1.1623 -1.3877 0.0066
O 3.7810 -2.7198 0.6682

Structure: C[Si](C)(C)[C@H]1OCC[C@H]2[C@H](CO)C[C@@H](CN)[C@@H]21